Relaxed molecules, calculated positions (pm). Atoms in the order of the SMILES, hydrogens last

# CN(/C=C\S)Cc1ccc(F)cc1

Double bond: C3=C4
Aromatic bonds: C7:C8, C7:C13, C8:C9, C9:C10, C10:C12, C12:C13

C3=C4 Z: N2 and S5 on the same side

{"atoms": ["C", "N", "C", "C", "S", "C", "C", "C", "C", "C", "F", "C", "C", "H", "H", "H", "H", "H", "H", "H", "H", "H", "H", "H", "H"],
 "positions": [[74.9, -29.0, 214.8], [118.5, 39.0, 93.8], [225.9, 127.2, 118.1], [310.1, 170.5, 23.4], [307.7, 123.5, -145.0], [6.8, 102.1, 23.5], [-86.7, 1.8, -39.4], [-222.4, 31.1, -51.0], [-309.9, -56.6, -114.0], [-259.3, -174.9, -164.5], [-343.0, -260.7, -225.1], [-125.5, -208.3, -153.7], [-39.7, -118.9, -90.8], [33.6, 41.0, 288.7], [159.0, -81.5, 259.3], [-2.1, -101.9, 189.8], [241.3, 159.7, 220.6], [388.5, 240.3, 49.1], [225.0, 19.6, -127.1], [48.8, 166.0, -54.3], [-50.2, 167.1, 91.3], [-260.6, 123.9, -10.4], [-415.3, -34.9, -123.6], [-90.4, -302.2, -193.7], [65.0, -143.8, -79.7]]}

# C[C@H](C=[N+]=[N-])CCF

Double bonds: C3=N4, N4=N5

C2 [C@H]: H12, C3, C6 anticlockwise seen from C1

{"atoms": ["C", "C", "C", "N", "N", "C", "C", "F", "H", "H", "H", "H", "H", "H", "H", "H", "H"],
 "positions": [[-27.3, -194.6, 47.5], [9.3, -58.1, -10.1], [136.8, -8.6, 52.5], [229.1, 45.6, -20.6], [308.9, 92.2, -87.5], [-106.4, 40.6, 9.3], [-81.6, 174.6, -54.8], [-64.7, 158.1, -192.1], [-40.9, -187.9, 155.5], [-120.5, -230.9, 4.2], [50.9, -267.6, 27.7], [26.7, -68.5, -117.3], [157.3, -12.5, 158.3], [-197.9, -2.3, -32.0], [-123.1, 56.5, 116.3], [9.1, 221.4, -16.5], [-165.9, 242.1, -40.3]]}

# N[C@H](O)/C=C\C(=O)c1ccc(Cl)cc1

Double bonds: C4=C5, C6=O7
Aromatic bonds: C8:C9, C8:C14, C9:C10, C10:C11, C11:C13, C13:C14

C2 [C@H]: H17, O3, C4 anticlockwise seen from N1
C4=C5 Z: C2 and C6 on the same side

{"atoms": ["N", "C", "O", "C", "C", "C", "O", "C", "C", "C", "C", "Cl", "C", "C", "H", "H", "H", "H", "H", "H", "H", "H", "H", "H"],
 "positions": [[-379.2, 155.4, 156.1], [-237.2, 139.3, 146.1], [-169.8, 239.8, 220.8], [-197.4, 147.6, 0.9], [-83.5, 101.2, -52.0], [23.4, 37.6, 27.9], [38.2, 62.9, 146.7], [116.0, -57.5, -39.8], [234.3, -92.8, 25.4], [322.8, -182.3, -32.5], [291.4, -237.8, -156.1], [400.9, -349.9, -228.8], [173.8, -205.2, -222.3], [86.6, -114.4, -163.8], [-404.4, 249.5, 128.2], [-407.6, 144.9, 252.6], [-211.1, 41.1, 185.9], [-77.1, 212.5, 221.9], [-269.3, 195.3, -64.9], [-66.7, 111.5, -158.4], [255.5, -48.9, 121.8], [415.0, -209.5, 16.7], [151.4, -250.5, -317.7], [-5.6, -90.0, -214.7]]}

# C=C/C=C(\C(=O)C(=O)OC)[C@H]1CO1

Double bonds: C1=C2, C3=C4, C5=O6, C7=O8

C3=C4 Z: C2 and C5 on the same side

{"atoms": ["C", "C", "C", "C", "C", "O", "C", "O", "O", "C", "C", "C", "O", "H", "H", "H", "H", "H", "H", "H", "H", "H", "H"],
 "positions": [[333.8, 175.2, 188.1], [235.1, 91.2, 154.2], [160.9, 110.6, 31.2], [59.1, 36.4, -17.7], [9.7, -86.4, 48.6], [68.9, -149.1, 133.8], [-131.5, -132.0, 9.9], [-222.7, -54.6, -6.2], [-140.6, -264.1, 2.0], [-272.8, -312.9, -25.0], [-7.6, 77.1, -144.8], [-84.5, 200.9, -155.0], [47.0, 190.6, -211.1], [360.6, 258.5, 124.4], [389.6, 162.3, 279.6], [209.9, 7.5, 217.4], [188.9, 196.9, -28.4], [-310.0, -270.9, -118.2], [-263.0, -420.4, -32.1], [-339.8, -285.2, 55.9], [-34.7, -3.7, -211.9], [-91.8, 263.8, -67.3], [-164.8, 208.3, -227.2]]}

# NC(=O)c1cccc(/C=C/Br)c1

Double bonds: C2=O3, C9=C10
Aromatic bonds: C4:C5, C4:C12, C5:C6, C6:C7, C7:C8, C8:C12

C9=C10 E: C8 and Br11 on opposite sides

{"atoms": ["N", "C", "O", "C", "C", "C", "C", "C", "C", "C", "Br", "C", "H", "H", "H", "H", "H", "H", "H", "H"],
 "positions": [[-291.1, 44.1, -196.1], [-230.7, -17.8, -90.5], [-292.3, -89.6, -14.1], [-83.5, 5.6, -75.3], [-3.3, 55.0, -178.4], [132.3, 75.1, -156.1], [187.8, 45.7, -32.3], [109.1, -5.6, 71.3], [173.2, -37.2, 199.5], [116.2, -106.5, 298.0], [206.2, -142.5, 458.9], [-27.2, -24.9, 47.9], [-391.3, 38.2, -198.6], [-248.2, 123.8, -239.2], [-44.7, 75.2, -276.1], [195.1, 112.9, -235.6], [293.5, 61.7, -15.5], [275.0, -2.4, 212.4], [16.6, -147.8, 294.9], [-92.9, -62.9, 124.9]]}

# C=C(CCl)CO/C=C\C#CC

Double bonds: C1=C2, C7=C8
Triple bond: C9#C10

C7=C8 Z: O6 and C9 on the same side

{"atoms": ["C", "C", "C", "Cl", "C", "O", "C", "C", "C", "C", "C", "H", "H", "H", "H", "H", "H", "H", "H", "H", "H", "H"],
 "positions": [[-285.6, 138.3, -78.1], [-171.9, 124.4, -9.8], [-158.0, 23.1, 99.2], [-128.9, 103.4, 257.3], [-50.2, 206.7, -40.1], [65.0, 124.0, -54.5], [62.6, 45.7, -165.0], [115.8, -77.3, -165.5], [170.0, -139.0, -49.5], [213.9, -192.2, 49.8], [267.6, -254.1, 170.4], [-293.4, 208.8, -159.7], [-373.4, 80.2, -53.6], [-248.3, -36.0, 110.0], [-72.2, -41.4, 82.4], [-66.0, 266.3, -130.5], [-27.0, 273.1, 42.8], [17.8, 89.0, -253.7], [116.9, -131.4, -259.0], [211.9, -221.7, 258.1], [371.9, -226.7, 184.6], [261.5, -362.7, 164.3]]}